Vibrations, calculated (gas phase, harmonic)

**N#C[C@@](N)(CCO)CC(N)=O, C6H11N3O2**

Vibrational wavenumbers, cm⁻¹: 30, 53, 86, 136, 147, 185, 246, 261, 320, 334, 355, 371, 403, 443, 521, 540, 554, 577, 619, 684, 691, 780, 866, 889, 914, 935, 978, 1032, 1065, 1095, 1113, 1133, 1182, 1220, 1250, 1302, 1313, 1374, 1382, 1401, 1424, 1472, 1475, 1487, 1531, 1635, 1651, 1762, 2273, 2997, 3041, 3065, 3087, 3093, 3124, 3462, 3566, 3603, 3667, 3742
Zero-point energy: 114.3 kcal/mol
Entropy at 298.15 K (vibrations below 60 cm^-1 counted as 60): 446.6 J/(mol K)
Rotational constants (GHz): 1.613, 0.754, 0.654

**N#C[C@@](N)(CCO)Cc1ccccc1, C11H14N2O**

Vibrational wavenumbers, cm⁻¹: 42, 49, 70, 81, 148, 159, 181, 236, 251, 278, 298, 342, 366, 409, 416, 430, 473, 498, 577, 585, 628, 654, 698, 714, 781, 823, 860, 866, 897, 903, 941, 966, 991, 1002, 1008, 1019, 1028, 1051, 1095, 1111, 1126, 1173, 1187, 1202, 1220, 1238, 1263, 1285, 1302, 1333, 1348, 1369, 1372, 1398, 1462, 1465, 1481, 1489, 1530, 1534, 1632, 1654, 1657, 2268, 3022, 3047, 3051, 3067, 3104, 3109, 3177, 3180, 3189, 3198, 3208, 3500, 3593, 3859
Zero-point energy: 147.6 kcal/mol
Entropy at 298.15 K (vibrations below 60 cm^-1 counted as 60): 483.4 J/(mol K)
Rotational constants (GHz): 1.589, 0.382, 0.351

**N#C[C@@](N)(CCO)Cc1ccncc1, C10H13N3O**

Vibrational wavenumbers, cm⁻¹: 36, 49, 67, 93, 145, 165, 183, 219, 265, 286, 311, 339, 351, 387, 388, 401, 487, 505, 566, 616, 655, 676, 684, 762, 824, 854, 865, 870, 890, 930, 976, 982, 1003, 1006, 1010, 1043, 1094, 1103, 1111, 1129, 1153, 1231, 1235, 1243, 1253, 1270, 1290, 1315, 1353, 1359, 1374, 1407, 1447, 1463, 1469, 1488, 1530, 1533, 1609, 1649, 1662, 2269, 3025, 3049, 3052, 3070, 3108, 3112, 3170, 3177, 3188, 3201, 3496, 3589, 3858
Zero-point energy: 140.1 kcal/mol
Entropy at 298.15 K (vibrations below 60 cm^-1 counted as 60): 482.0 J/(mol K)
Rotational constants (GHz): 1.307, 0.412, 0.390

**N#C[C@@](N)(CCc1ccccc1)c1ccncc1, C15H15N3**

Vibrational wavenumbers, cm⁻¹: 35, 56, 66, 82, 96, 128, 136, 192, 232, 250, 264, 308, 352, 353, 388, 397, 410, 441, 448, 503, 538, 561, 612, 627, 640, 676, 695, 709, 750, 759, 776, 829, 850, 858, 886, 890, 926, 948, 970, 983, 987, 1004, 1005, 1010, 1019, 1050, 1058, 1084, 1093, 1111, 1118, 1132, 1173, 1192, 1201, 1236, 1243, 1247, 1256, 1265, 1328, 1353, 1355, 1362, 1382, 1397, 1442, 1481, 1486, 1496, 1529, 1534, 1609, 1632, 1643, 1654, 1660, 2274, 3036, 3046, 3084, 3105, 3166, 3172, 3173, 3177, 3186, 3196, 3206, 3207, 3207, 3494, 3585
Zero-point energy: 169.8 kcal/mol
Entropy at 298.15 K (vibrations below 60 cm^-1 counted as 60): 519.9 J/(mol K)
Rotational constants (GHz): 0.568, 0.467, 0.347

**N#C[C@@](N)(CCl)C(=O)O, C4H5ClN2O2**

Vibrational wavenumbers, cm⁻¹: 61, 94, 124, 137, 211, 234, 272, 338, 394, 441, 477, 555, 586, 608, 725, 775, 789, 897, 913, 1022, 1061, 1168, 1204, 1285, 1299, 1364, 1378, 1476, 1669, 1835, 2294, 3117, 3192, 3502, 3583, 3769
Zero-point energy: 61.3 kcal/mol
Entropy at 298.15 K (vibrations below 60 cm^-1 counted as 60): 402.9 J/(mol K)
Rotational constants (GHz): 1.775, 1.150, 0.972